# Computed isomers (isolated molecules, 298.15 K)

## C6H13NOS (±0.4 kcal/mol)

| isomer | enthalpy above the lowest of these (kcal/mol) |
| --- | --- |
| CN(C)CSC[C@@H]1CO1 | 58.8 |
| CSC[C@@H](CN)[C@H]1CO1 | 49.0 |
| CCCC(=N)OCSC | 23.7 |
| CCCOC(=N)CSC | 21.9 |
| CC(C)COC(=N)CS | 19.5 |
| CC(=O)CC[C@@H](S)CN | 15.5 |
| CCCN(C=O)CSC | 14.3 |
| CC(C)CSCC(N)=O | 0.0 |

## C14H26FO3P (±0.3 kcal/mol)

| isomer | enthalpy above the lowest of these (kcal/mol) |
| --- | --- |
| C[P@@](CF)C[C@H]1OCCC[C@@H]1OC[C@H]1CCCOC1 | 6.4 |
| C[P@@](CF)C[C@@H]1OCCC[C@@H]1OC[C@H]1CCCOC1 | 0.1 |
| C[P@@](CF)C[C@@H]1OCCC[C@H]1OC[C@H]1CCCOC1 | 0.0 |

## C9H7FN4O3S (±0.8 kcal/mol)

| isomer | enthalpy above the lowest of these (kcal/mol) |
| --- | --- |
| CCc1sc(F)nc1Oc1cc([N+](=O)[O-])ncn1 | 11.9 |
| NS(=O)(=O)c1cc2cc(/C=N/O)cc(F)c2nn1 | 0.0 |